Geometry and vibrations (computed, isolated molecules, Å, at the energy minimum)

CC(C)(C)[C@@H]1CC[C@H](C#Cc2ncsn2)N[C@@H]1C(N)=O, C14H20N4OS:

40
CC(C)(C)[C@@H]1CC[C@H](C#Cc2ncsn2)N[C@@H]1C(N)=O
H 1.24 0.67 -1.12
C -0.84 0.82 1.41
C -1.70 -2.44 -2.05
C 3.07 0.72 0.94
H -2.56 1.89 -0.12
S -2.47 -3.31 -5.64
C -2.04 -3.03 -3.30
H 1.90 -1.12 2.11
H 2.68 3.36 0.92
H 0.26 -1.23 2.70
N -2.41 -4.35 -3.36
H 1.01 3.42 1.49
H -2.67 3.49 0.57
O -1.07 2.98 2.41
C 1.33 1.62 -0.58
H 3.81 1.35 0.44
H 0.41 2.19 -0.70
C -1.02 -1.30 0.27
H -1.38 0.32 2.22
N -2.18 2.62 0.47
C -1.42 -1.93 -0.99
H 2.26 2.75 2.53
N -2.02 -2.32 -4.41
H -2.98 -5.62 -4.94
H 0.54 -2.71 0.75
C -1.36 2.25 1.48
H 2.12 2.19 -1.07
C 0.87 -0.87 1.86
H 0.77 1.04 2.77
C 0.66 0.65 1.76
N -1.28 0.14 0.19
C 1.92 2.83 1.49
C 1.71 1.43 0.89
C 0.44 -1.63 0.60
H 1.06 -1.36 -0.25
H 3.05 -0.24 0.44
C -2.67 -4.64 -4.60
H 3.40 0.57 1.97
H -1.66 -1.69 1.07
H -0.76 0.50 -0.61

Frequencies (harmonic, cm-1): 4, 24, 30, 42, 75, 90, 118, 142, 177, 184, 213, 238, 252, 295, 299, 321, 334, 354, 372, 378, 382, 400, 418, 430, 457, 465, 504, 512, 519, 534, 546, 565, 616, 629, 664, 682, 730, 741, 782, 812, 830, 852, 864, 868, 876, 916, 930, 945, 950, 959, 962, 987, 1016, 1046, 1050, 1087, 1092, 1105, 1114, 1136, 1157, 1195, 1228, 1234, 1252, 1256, 1268, 1305, 1316, 1322, 1326, 1332, 1365, 1374, 1376, 1396, 1403, 1405, 1409, 1430, 1438, 1484, 1486, 1490, 1493, 1496, 1500, 1509, 1519, 1527, 1536, 1600, 1764, 2314, 3002, 3018, 3020, 3023, 3026, 3032, 3046, 3048, 3092, 3095, 3097, 3103, 3105, 3108, 3115, 3150, 3235, 3536, 3572, 3713
Zero-point energy: 877 kJ/mol
Entropy at 298.15 K (vibrations below 60 cm^-1 counted as 60): 594.9 J/(mol K)
Rotational constants (GHz): 0.626, 0.123, 0.117

CC(=O)CCC(=O)C(=O)Cc1ccco1, C11H12O4:

27
CC(=O)CCC(=O)C(=O)Cc1ccco1
C 1.26 0.89 1.17
O 1.11 -2.57 -1.47
H 2.45 -0.19 2.58
C -1.16 1.71 -2.44
H -2.99 0.12 -0.24
H -2.62 2.69 -1.16
C -1.16 -1.79 -1.68
H 1.64 -2.46 1.87
C 1.50 -1.60 1.22
O -0.89 -1.68 1.15
C -1.47 -0.33 -1.71
C 0.14 -2.07 -0.95
H -1.07 -2.19 -2.69
C 1.51 -0.32 2.05
C -2.32 0.45 -1.01
O 1.00 0.75 -0.01
H -1.96 -2.29 -1.15
H 2.29 -1.59 0.47
C 1.34 2.24 1.82
H -0.68 2.43 -3.07
H 1.11 3.01 1.09
H 0.63 2.29 2.65
H 2.33 2.40 2.23
H 0.72 -0.35 2.80
O -0.75 0.42 -2.59
C 0.16 -1.75 0.55
C -2.12 1.79 -1.49

Frequencies (harmonic, cm-1): 22, 34, 53, 56, 68, 84, 105, 107, 176, 220, 251, 288, 305, 362, 400, 436, 466, 519, 542, 605, 609, 647, 683, 723, 746, 762, 803, 826, 875, 880, 900, 911, 944, 960, 992, 996, 1030, 1046, 1093, 1108, 1159, 1184, 1195, 1207, 1242, 1246, 1275, 1310, 1321, 1378, 1391, 1406, 1428, 1449, 1453, 1473, 1480, 1486, 1546, 1641, 1757, 1766, 1771, 3043, 3049, 3068, 3074, 3090, 3116, 3138, 3142, 3165, 3258, 3269, 3294
Zero-point energy: 556 kJ/mol
Entropy at 298.15 K (vibrations below 60 cm^-1 counted as 60): 521.4 J/(mol K)
Rotational constants (GHz): 0.770, 0.574, 0.410

O=C1NC(=O)[C@@H](OC(F)(F)F)[C@@H]1Br, C5H3BrF3NO3:

16
O=C1NC(=O)[C@@H](OC(F)(F)F)[C@@H]1Br
F 1.99 -0.80 -1.66
C -0.04 0.40 -0.31
O -1.91 -1.98 1.60
C -0.77 1.20 0.78
N -1.49 0.28 1.53
O -0.70 2.38 0.98
H -2.00 0.54 2.36
C 2.22 0.25 -0.87
Br -2.01 -1.16 -1.68
H -0.13 0.90 -1.27
C -0.69 -0.98 -0.27
O 1.32 0.34 0.12
F 2.22 1.33 -1.66
H 0.01 -1.79 -0.37
C -1.44 -1.02 1.06
F 3.41 0.12 -0.33

Frequencies (harmonic, cm-1): 22, 35, 64, 113, 134, 151, 207, 230, 264, 402, 441, 459, 555, 582, 602, 630, 642, 659, 676, 692, 754, 822, 885, 912, 962, 1055, 1096, 1177, 1204, 1207, 1248, 1264, 1310, 1322, 1355, 1379, 1397, 1825, 1867, 3135, 3173, 3620
Zero-point energy: 242 kJ/mol
Entropy at 298.15 K (vibrations below 60 cm^-1 counted as 60): 458.4 J/(mol K)
Rotational constants (GHz): 0.798, 0.422, 0.345

O=C1NC(=O)[C@H](Br)[C@@H]1OC(F)(F)F, C5H3BrF3NO3:

16
O=C1NC(=O)[C@H](Br)[C@@H]1OC(F)(F)F
F -2.48 1.17 1.38
F -2.39 1.03 -0.75
H -0.73 -1.07 -1.50
C 1.26 -1.57 -0.78
O 1.60 -2.48 -1.47
H -0.89 -0.58 0.85
C 1.17 -0.17 1.09
C -1.83 1.62 0.31
O 1.54 0.39 2.08
C -0.14 0.03 0.34
H 2.68 -1.61 0.78
C 0.12 -0.59 -1.04
Br 0.80 0.72 -2.30
F -2.01 2.92 0.21
N 1.83 -1.19 0.43
O -0.51 1.39 0.37

Frequencies (harmonic, cm-1): 38, 42, 56, 121, 144, 155, 187, 235, 316, 413, 431, 478, 540, 550, 621, 630, 647, 654, 662, 701, 743, 778, 894, 926, 930, 1044, 1168, 1198, 1202, 1204, 1239, 1267, 1313, 1330, 1352, 1374, 1416, 1827, 1870, 3050, 3170, 3621
Zero-point energy: 242 kJ/mol
Entropy at 298.15 K (vibrations below 60 cm^-1 counted as 60): 456.2 J/(mol K)
Rotational constants (GHz): 0.822, 0.482, 0.367

NC[C@@]1(/C=N/[C@@H]2CC[C@@H]3O[C@@H]3[C@@H]2S(N)(=O)=O)CCCNC[C@@H]1Cl, C14H25ClN4O3S:

48
NC[C@@]1(/C=N/[C@@H]2CC[C@@H]3O[C@@H]3[C@@H]2S(N)(=O)=O)CCCNC[C@@H]1Cl
H 1.14 2.13 -0.28
H -0.44 -0.58 4.21
C -2.23 -0.17 3.17
C 2.88 0.75 -2.87
O 1.29 1.36 2.73
H -0.87 2.19 1.25
S -0.04 1.45 3.24
H 0.61 2.10 -1.95
H -0.76 -2.88 3.35
H 2.64 1.83 -2.87
N -0.88 1.65 -0.55
C -0.21 -0.09 -3.38
C -0.81 -2.53 2.31
C 0.23 -0.73 -2.06
Cl 3.29 -1.43 -1.33
H 2.79 0.11 -4.78
H -2.69 0.38 3.99
H 0.85 1.66 -4.11
H -3.99 -1.44 2.88
H 3.07 0.81 -0.75
C -2.98 -1.25 2.53
C 2.55 0.20 -1.49
C -0.07 -1.20 2.21
H 0.81 -1.62 -2.28
H -1.20 0.75 -0.21
H -2.33 -2.29 0.80
N 2.21 0.06 -3.95
C 1.06 0.14 -1.10
N -0.11 -0.75 0.83
O -2.84 0.03 1.90
H -1.00 0.64 -3.20
H -1.49 1.92 -1.31
H 0.97 -1.33 2.54
C -2.27 -2.41 1.88
H -0.66 -1.05 -1.53
H 0.67 0.38 -5.29
C 0.99 -0.41 0.31
H -0.29 -3.27 1.70
H 1.92 -0.43 0.88
H -1.80 2.63 2.62
C 0.51 1.59 -0.99
O -0.29 1.92 4.57
C 0.88 0.56 -4.24
N -0.88 2.41 2.26
C -0.72 -0.22 3.21
H 3.96 0.66 -3.00
H -2.80 -3.34 2.13
H -0.68 -0.89 -3.96

Frequencies (harmonic, cm-1): 32, 43, 50, 76, 86, 112, 116, 139, 144, 155, 186, 196, 205, 216, 227, 251, 265, 278, 290, 303, 321, 332, 354, 357, 367, 394, 406, 426, 439, 478, 482, 501, 511, 539, 563, 585, 610, 650, 664, 721, 723, 751, 776, 777, 790, 808, 825, 840, 884, 887, 908, 909, 916, 926, 946, 952, 967, 970, 999, 1008, 1031, 1045, 1059, 1080, 1086, 1094, 1096, 1102, 1116, 1125, 1152, 1153, 1175, 1187, 1207, 1216, 1235, 1238, 1242, 1257, 1275, 1280, 1284, 1286, 1304, 1333, 1336, 1340, 1346, 1361, 1364, 1380, 1382, 1385, 1386, 1397, 1402, 1408, 1418, 1436, 1438, 1472, 1482, 1484, 1491, 1494, 1497, 1502, 1513, 1524, 1637, 1659, 1708, 2948, 2950, 3010, 3013, 3037, 3037, 3047, 3055, 3059, 3061, 3065, 3072, 3088, 3092, 3097, 3100, 3108, 3109, 3130, 3143, 3223, 3451, 3578, 3596, 3611
Zero-point energy: 1072 kJ/mol
Entropy at 298.15 K (vibrations below 60 cm^-1 counted as 60): 638.5 J/(mol K)
Rotational constants (GHz): 0.389, 0.145, 0.139